## Conformers, computed (isolated molecules, atoms numbered as in the SMILES, hydrogens last, ±0.004 eV)

### NC(=O)[C@H]1C[C@@H]1/C=C/OC(F)(F)F

conformer: shape | ΔE (eV)
1: H14-N1-C2-O3 176°; N1-C2-C4-C5 148°; C5-C6-C7-C8 26°; C7-C8-O9-C10 -162°; C8-O9-C10-F11 180° | 0.000
2: H14-N1-C2-O3 172°; N1-C2-C4-C5 146°; C5-C6-C7-C8 -101°; C7-C8-O9-C10 -169°; C8-O9-C10-F11 -61° | 0.019
3: H14-N1-C2-O3 6°; N1-C2-C4-C5 147°; C5-C6-C7-C8 -102°; C7-C8-O9-C10 174°; C8-O9-C10-F11 -60° | 0.022
4: H14-N1-C2-O3 4°; N1-C2-C4-C5 146°; C5-C6-C7-C8 -99°; C7-C8-O9-C10 162°; C8-O9-C10-F11 179° | 0.024
5: H14-N1-C2-O3 -1°; N1-C2-C4-C5 148°; C5-C6-C7-C8 28°; C7-C8-O9-C10 2°; C8-O9-C10-F11 -62° | 0.051

### NC(=O)[C@H]1C[C@@H]1/C=C\OC(F)(F)F

1: H14-N1-C2-O3 -9°; N1-C2-C4-C5 155°; C5-C6-C7-C8 -115°; C7-C8-O9-C10 177°; C8-O9-C10-F11 -59° | 0.000
2: H14-N1-C2-O3 -9°; N1-C2-C4-C5 156°; C5-C6-C7-C8 -114°; C7-C8-O9-C10 -173°; C8-O9-C10-F11 -179° | 0.001
3: H14-N1-C2-O3 173°; N1-C2-C4-C5 148°; C5-C6-C7-C8 -35°; C7-C8-O9-C10 164°; C8-O9-C10-F11 60° | 0.008

### NC(=O)/C=C/[C@H]1C[C@@H]1C(N)=O

1: H12-N1-C2-O3 -173°; N1-C2-C4-C5 -180°; C4-C5-C6-C7 148°; C7-C8-C9-N10 150°; C8-C9-N10-H20 8° | 0.000
2: H12-N1-C2-O3 -8°; N1-C2-C4-C5 -178°; C4-C5-C6-C7 16°; C7-C8-C9-N10 148°; C8-C9-N10-H20 0° | 0.074
3: H12-N1-C2-O3 10°; N1-C2-C4-C5 -23°; C4-C5-C6-C7 -14°; C7-C8-C9-N10 149°; C8-C9-N10-H20 -8° | 0.128
4: H12-N1-C2-O3 -10°; N1-C2-C4-C5 19°; C4-C5-C6-C7 -87°; C7-C8-C9-N10 146°; C8-C9-N10-H20 -2° | 0.139

### NC(=O)/C=C\[C@H]1C[C@H]1C(N)=O

1: H12-N1-C2-O3 -170°; N1-C2-C4-C5 -163°; C4-C5-C6-C7 -162°; C7-C8-C9-N10 169°; C8-C9-N10-H20 -168° | 0.000
2: H12-N1-C2-O3 -7°; N1-C2-C4-C5 50°; C4-C5-C6-C7 -169°; C7-C8-C9-N10 -25°; C8-C9-N10-H20 -14°; hydrogen bond N1-H···O11 2.00 Å | 0.075
3: H12-N1-C2-O3 -164°; N1-C2-C4-C5 -85°; C4-C5-C6-C7 21°; C7-C8-C9-N10 -166°; C8-C9-N10-H20 -8°; hydrogen bond N1-H···O11 1.97 Å | 0.101

### NC(=O)/C=C/[C@H]1C[C@H]1C1CC1

1: H12-N1-C2-O3 -6°; N1-C2-C4-C5 180°; C4-C5-C6-C7 148°; C7-C8-C9-C10 -74° | 0.000
2: H12-N1-C2-O3 11°; N1-C2-C4-C5 -18°; C4-C5-C6-C7 146°; C7-C8-C9-C10 -1° | 0.059
3: H12-N1-C2-O3 -169°; N1-C2-C4-C5 -178°; C4-C5-C6-C7 12°; C7-C8-C9-C10 -110° | 0.077
4: H12-N1-C2-O3 -171°; N1-C2-C4-C5 -179°; C4-C5-C6-C7 18°; C7-C8-C9-C10 3° | 0.084
5: H12-N1-C2-O3 -7°; N1-C2-C4-C5 179°; C4-C5-C6-C7 10°; C7-C8-C9-C10 -5° | 0.085

### NC(=O)/C=C\[C@H]1C[C@H]1C1CC1

1: H12-N1-C2-O3 -168°; N1-C2-C4-C5 -175°; C4-C5-C6-C7 147°; C7-C8-C9-C10 -1° | 0.000
2: H12-N1-C2-O3 5°; N1-C2-C4-C5 179°; C4-C5-C6-C7 146°; C7-C8-C9-C10 -3° | 0.001
3: H12-N1-C2-O3 -173°; N1-C2-C4-C5 180°; C4-C5-C6-C7 148°; C7-C8-C9-C10 -122° | 0.023
4: H12-N1-C2-O3 -11°; N1-C2-C4-C5 26°; C4-C5-C6-C7 -174°; C7-C8-C9-C10 -111° | 0.081
5: H12-N1-C2-O3 -162°; N1-C2-C4-C5 21°; C4-C5-C6-C7 -177°; C7-C8-C9-C10 -72° | 0.088